**Computed proton affinities (gas phase, 298.15 K, from a machine-learned potential, ±0.5 kcal/mol)**

**CC1CC1C=CC#N**

ion formed: atom, proton affinity (kcal/mol)
CC1CC1C=CC#[NH+]: N, 199.0

**CC1CC1C=COC(F)(F)F**

CC1CC1C=C[OH+]C(F)(F)F: O, 170.1